**Electron affinities of radicals (computed, isolated molecules, 298.15 K, machine-learned potential, ±0.02 eV)**

radical: anion; electron affinity (eV)
CCOC(=O)[C](N)CC: CCOC(=O)[C-](N)CC; 0.937
CCOC(=O)C([NH])CC: CCOC(=O)C([NH-])CC; 1.208
CCOC(=O)C([NH])C(C)=O: CCOC(=O)C([NH-])C(C)=O; 1.643
CCOC(=O)[C](N)C(C)=O: CCOC(=O)[C-](N)C(C)=O; 1.788
[CH2]C(=O)C(N)C(=O)OCC: [CH2-]C(=O)C(N)C(=O)OCC; 2.275